**Conformers, calculated (isolated molecules, atoms numbered as in the SMILES, hydrogens last, machine-learned potential, ±0.1 kcal/mol)**

CC[C@@H]1C(=O)N[C@@H]1C(F)F

conformer  shape                               relative energy (kcal/mol)
1          C1-C2-C3-C4 -74°; N6-C7-C8-F9 68°   0.00
2          C1-C2-C3-C4 -174°; N6-C7-C8-F9 65°  0.70
3          C1-C2-C3-C4 -74°; N6-C7-C8-F9 74°   1.39
4          C1-C2-C3-C4 -180°; N6-C7-C8-F9 72°  1.78
5          C1-C2-C3-C4 28°; N6-C7-C8-F9 68°    1.97

CC[C@@H]1C(=O)N[C@H]1C(F)F

conformer  shape                               relative energy (kcal/mol)
1          C1-C2-C3-C4 173°; N6-C7-C8-F9 -68°  0.00
2          C1-C2-C3-C4 -73°; N6-C7-C8-F9 173°  0.07
3          C1-C2-C3-C4 45°; N6-C7-C8-F9 -69°   0.32
4          C1-C2-C3-C4 -73°; N6-C7-C8-F9 53°   1.09
5          C1-C2-C3-C4 47°; N6-C7-C8-F9 175°   1.76

CC(C)CC(=C=O)CCO

conformer  shape                                                                                           relative energy (kcal/mol)
1          C1-C2-C4-C5 -66°; C2-C4-C5-C6 104°; C4-C5-C8-C9 -74°; C5-C8-C9-O10 -62°; C8-C9-O10-H24 52°      0.00
2          C1-C2-C4-C5 67°; C2-C4-C5-C6 -105°; C4-C5-C8-C9 79°; C5-C8-C9-O10 -173°; C8-C9-O10-H24 -177°    1.54
3          C1-C2-C4-C5 66°; C2-C4-C5-C6 -108°; C4-C5-C8-C9 75°; C5-C8-C9-O10 -173°; C8-C9-O10-H24 -67°     1.54
4          C1-C2-C4-C5 -62°; C2-C4-C5-C6 118°; C4-C5-C8-C9 -171°; C5-C8-C9-O10 -179°; C8-C9-O10-H24 -179°  1.67
5          C1-C2-C4-C5 -61°; C2-C4-C5-C6 118°; C4-C5-C8-C9 -63°; C5-C8-C9-O10 69°; C8-C9-O10-H24 71°       1.77

CCCC(=O)/C=C/C(C)C

conformer  shape                                                                  relative energy (kcal/mol)
1          C1-C2-C3-C4 72°; C2-C3-C4-O5 8°; C3-C4-C6-C7 -1°; C6-C7-C8-C9 118°     0.00
2          C1-C2-C3-C4 72°; C2-C3-C4-O5 9°; C3-C4-C6-C7 -180°; C6-C7-C8-C9 120°   0.20
3          C1-C2-C3-C4 -180°; C2-C3-C4-O5 1°; C3-C4-C6-C7 180°; C6-C7-C8-C9 120°  0.22
4          C1-C2-C3-C4 -180°; C2-C3-C4-O5 1°; C3-C4-C6-C7 -178°; C6-C7-C8-C9 4°   0.36
5          C1-C2-C3-C4 71°; C2-C3-C4-O5 11°; C3-C4-C6-C7 178°; C6-C7-C8-C9 -2°    0.36

CCCC(=O)/C=C\C(C)C

conformer  shape                                                                    relative energy (kcal/mol)
1          C1-C2-C3-C4 -180°; C2-C3-C4-O5 0°; C3-C4-C6-C7 166°; C6-C7-C8-C9 -145°   0.00
2          C1-C2-C3-C4 -73°; C2-C3-C4-O5 -7°; C3-C4-C6-C7 159°; C6-C7-C8-C9 -143°   0.07
3          C1-C2-C3-C4 71°; C2-C3-C4-O5 11°; C3-C4-C6-C7 163°; C6-C7-C8-C9 105°     0.09
4          C1-C2-C3-C4 180°; C2-C3-C4-O5 108°; C3-C4-C6-C7 161°; C6-C7-C8-C9 93°    0.66
5          C1-C2-C3-C4 -62°; C2-C3-C4-O5 105°; C3-C4-C6-C7 -169°; C6-C7-C8-C9 147°  0.80

COCC(=O)O/N=C/CF

conformer  shape                                                                                       relative energy (kcal/mol)
1          C1-O2-C3-C4 -75°; O2-C3-C4-O5 3°; C3-C4-O6-N7 -177°; C4-O6-N7-C8 -175°; N7-C8-C9-F10 127°   0.00
2          C1-O2-C3-C4 -76°; O2-C3-C4-O5 2°; C3-C4-O6-N7 0°; C4-O6-N7-C8 -179°; N7-C8-C9-F10 -125°     0.03
3          C1-O2-C3-C4 -76°; O2-C3-C4-O5 2°; C3-C4-O6-N7 1°; C4-O6-N7-C8 178°; N7-C8-C9-F10 127°       0.10
4          C1-O2-C3-C4 -71°; O2-C3-C4-O5 157°; C3-C4-O6-N7 -179°; C4-O6-N7-C8 177°; N7-C8-C9-F10 127°  0.79